Computed reaction thermochemistry (isolated molecules, 298.15 K, ±0.6 kcal/mol)

| reaction | type | ΔH (kcal/mol) | ΔG (kcal/mol) |
| --- | --- | --- | --- |
| CC(=O)OCC(=O)C=C(O)C#N + chlorine (ClCl) → N#CC(O)=CC(=O)COC(=O)CCl + hydrogen chloride (Cl) | chlorination of a saturated carbon | -21.3 | -20.4 |
| CC(=O)CC=CB(O)O + hydrogen chloride (Cl) → CC(=O)CC(Cl)CB(O)O | addition of hydrogen chloride to the C=C bond | -12.9 | -2.5 |
| O=[N+]([O-])OCCOC(F)(F)F + methane (C) → CCOC(F)(F)F + methyl nitrate (CO[N+](=O)[O-]) | exchange of groups with methane | 1.4 | -1.3 |
| CS(=O)(=O)COCC#N + methane (C) → hydrogen cyanide (C#N) + CCOCS(C)(=O)=O | exchange of groups with methane | 3.4 | 2.6 |